# Computed bond lengths and angles (gas phase, atoms numbered as in the SMILES, hydrogens last)

## O=C=C(F)CC(F)F

| bond | length (Å) |
| --- | --- |
| O1=C2 | 1.164 |
| C2=C3 | 1.321 |
| C3-F4 | 1.359 |
| C3-C5 | 1.482 |
| C5-C6 | 1.513 |
| C6-F7 | 1.356 |
| C6-F8 | 1.357 |

| angle | value (degrees) |
| --- | --- |
| O1-C2-C3 | 178.2 |
| C2-C3-F4 | 117.9 |
| C2-C3-C5 | 125.5 |
| F4-C3-C5 | 116.6 |
| C3-C5-C6 | 112.4 |
| C5-C6-F7 | 109.8 |
| C5-C6-F8 | 109.1 |
| F7-C6-F8 | 107.3 |

## O=[N+]([O-])c1ccc(-c2ccc(Cl)cc2)s1

| bond | length (Å) |
| --- | --- |
| O1=N2 | 1.226 |
| N2-O3 | 1.222 |
| N2-C4 | 1.435 |
| C4:C5 | 1.365 |
| C5:C6 | 1.412 |
| C6:C7 | 1.377 |
| C7-C8 | 1.465 |
| C8:C9 | 1.397 |
| C9:C10 | 1.388 |
| C10:C11 | 1.388 |
| C11-Cl12 | 1.728 |
| C11:C13 | 1.389 |
| C13:C14 | 1.387 |
| C7:S15 | 1.723 |
| S15:C4 | 1.710 |
| C14:C8 | 1.398 |

| angle | value (degrees) |
| --- | --- |
| O1-N2-O3 | 125.6 |
| O1-N2-C4 | 116.9 |
| O3-N2-C4 | 117.6 |
| N2-C4-C5 | 126.3 |
| N2-C4-S15 | 119.8 |
| C5-C4-S15 | 114.0 |
| C4-C5-C6 | 110.8 |
| C5-C6-C7 | 113.1 |
| C6-C7-C8 | 127.7 |
| C6-C7-S15 | 111.7 |
| C8-C7-S15 | 120.7 |
| C7-C8-C9 | 121.2 |
| C7-C8-C14 | 120.1 |
| C9-C8-C14 | 118.7 |

## C=CCCN(C)/C=C/B(O)O

| bond | length (Å) |
| --- | --- |
| C1=C2 | 1.332 |
| C2-C3 | 1.497 |
| C3-C4 | 1.533 |
| C4-N5 | 1.449 |
| N5-C6 | 1.442 |
| N5-C7 | 1.360 |
| C7=C8 | 1.356 |
| C8-B9 | 1.534 |
| B9-O10 | 1.371 |
| B9-O11 | 1.377 |

| angle | value (degrees) |
| --- | --- |
| C1-C2-C3 | 123.9 |
| C2-C3-C4 | 112.5 |
| C3-C4-N5 | 113.8 |
| C4-N5-C6 | 117.6 |
| C4-N5-C7 | 119.8 |
| C6-N5-C7 | 118.9 |
| N5-C7-C8 | 127.4 |
| C7-C8-B9 | 119.8 |
| C8-B9-O10 | 120.0 |
| C8-B9-O11 | 123.6 |
| O10-B9-O11 | 116.4 |

## C=CCCN(C)/C=C\B(O)O

| bond | length (Å) |
| --- | --- |
| C1=C2 | 1.333 |
| C2-C3 | 1.496 |
| C3-C4 | 1.533 |
| C4-N5 | 1.443 |
| N5-C6 | 1.441 |
| N5-C7 | 1.372 |
| C7=C8 | 1.353 |
| C8-B9 | 1.545 |
| B9-O10 | 1.367 |
| B9-O11 | 1.375 |

| angle | value (degrees) |
| --- | --- |
| C1-C2-C3 | 124.4 |
| C2-C3-C4 | 111.9 |
| C3-C4-N5 | 112.7 |
| C4-N5-C6 | 116.8 |
| C4-N5-C7 | 119.9 |
| C6-N5-C7 | 122.9 |
| N5-C7-C8 | 128.3 |
| C7-C8-B9 | 128.5 |
| C8-B9-O10 | 120.0 |
| C8-B9-O11 | 122.9 |
| O10-B9-O11 | 117.0 |